# Fish of single atoms of C, C15, calculated

Start (Å):
C 4.09 -0.00 0.02
C 2.76 0.72 -0.03
C 1.55 1.32 0.10
C 0.20 1.95 0.01
C -0.98 1.23 0.11
C -2.01 0.28 -0.12
C -3.10 -0.63 0.01
C -4.20 -1.44 -0.02
C -4.15 -0.06 -0.03
C -4.10 1.43 0.02
C -3.05 0.67 0.06
C -0.97 -1.26 -0.02
C 0.21 -1.93 -0.04
C 1.44 -1.33 -0.04
C 2.68 -0.52 0.04

Relaxed: C15
Energy released: 2022 kJ/mol, ±2%